Calculated conformers (gas phase, atoms numbered as in the SMILES, hydrogens last, ±0.004 eV)

COCOC(=S)COC(F)(F)F:

conformer  shape                                                                                     relative energy (eV)
1          C1-O2-C3-O4 -70°; O2-C3-O4-C5 177°; C3-O4-C5-S6 5°; O4-C5-C7-O8 25°; C5-C7-O8-C9 85°      0.000
2          C1-O2-C3-O4 70°; O2-C3-O4-C5 178°; C3-O4-C5-S6 1°; O4-C5-C7-O8 23°; C5-C7-O8-C9 87°       0.024
3          C1-O2-C3-O4 -71°; O2-C3-O4-C5 -175°; C3-O4-C5-S6 -2°; O4-C5-C7-O8 -18°; C5-C7-O8-C9 -90°  0.024
4          C1-O2-C3-O4 -70°; O2-C3-O4-C5 178°; C3-O4-C5-S6 3°; O4-C5-C7-O8 42°; C5-C7-O8-C9 -165°    0.036
5          C1-O2-C3-O4 70°; O2-C3-O4-C5 82°; C3-O4-C5-S6 0°; O4-C5-C7-O8 -31°; C5-C7-O8-C9 -83°      0.050

C1C[C@@H]2C[C@@H]2[C@@H](NC[C@@H]2C[C@H]3CNCS[C@@H]3O2)C1:

conformer  shape                                                                                   relative energy (eV)
1          C5-C6-N7-C8 -67°; C6-N7-C8-C9 179°; N7-C8-C9-C10 55°                                    0.000
2          C5-C6-N7-C8 -169°; C6-N7-C8-C9 174°; N7-C8-C9-C10 57°                                   0.003
3          C5-C6-N7-C8 71°; C6-N7-C8-C9 -171°; N7-C8-C9-C10 55°                                    0.059
4          C5-C6-N7-C8 62°; C6-N7-C8-C9 -160°; N7-C8-C9-C10 175°; hydrogen bond N7-H···O17 2.26 Å  0.089
5          C5-C6-N7-C8 -71°; C6-N7-C8-C9 129°; N7-C8-C9-C10 44°                                    0.090

C1C[C@@H]2C[C@@H]2[C@@H](NC[C@H]2C[C@@H]3CNCS[C@@H]3O2)C1:

conformer  shape                                                  relative energy (eV)
1          C5-C6-N7-C8 -78°; C6-N7-C8-C9 87°; N7-C8-C9-C10 61°    0.000
2          C5-C6-N7-C8 -174°; C6-N7-C8-C9 168°; N7-C8-C9-C10 66°  0.050
3          C5-C6-N7-C8 -100°; C6-N7-C8-C9 63°; N7-C8-C9-C10 158°  0.056
4          C5-C6-N7-C8 -66°; C6-N7-C8-C9 -177°; N7-C8-C9-C10 65°  0.073
5          C5-C6-N7-C8 63°; C6-N7-C8-C9 107°; N7-C8-C9-C10 63°    0.104

CCOC(=S)CC(N)=O:

conformer  shape                                                                                    relative energy (eV)
1          C1-C2-O3-C4 -179°; C2-O3-C4-S5 1°; O3-C4-C6-C7 99°; C4-C6-C7-N8 61°; C6-C7-N8-H17 -13°   0.000
2          C1-C2-O3-C4 179°; C2-O3-C4-S5 1°; O3-C4-C6-C7 94°; C4-C6-C7-N8 56°; C6-C7-N8-H17 -9°     0.000
3          C1-C2-O3-C4 87°; C2-O3-C4-S5 2°; O3-C4-C6-C7 99°; C4-C6-C7-N8 63°; C6-C7-N8-H17 -174°    0.025
4          C1-C2-O3-C4 86°; C2-O3-C4-S5 0°; O3-C4-C6-C7 -99°; C4-C6-C7-N8 -62°; C6-C7-N8-H17 174°   0.030
5          C1-C2-O3-C4 179°; C2-O3-C4-S5 0°; O3-C4-C6-C7 74°; C4-C6-C7-N8 -45°; C6-C7-N8-H17 -178°  0.050

C#CC[C@@](N)(O)C(=C)C:

conformer  shape                                                                       relative energy (eV)
1          C2-C3-C4-N5 -65°; C3-C4-N5-H13 56°; C3-C4-O6-H15 -54°; C3-C4-C7-C8 98°      0.000
2          C2-C3-C4-N5 -178°; C3-C4-N5-H13 -180°; C3-C4-O6-H15 57°; C3-C4-C7-C8 -134°  0.006
3          C2-C3-C4-N5 64°; C3-C4-N5-H13 53°; C3-C4-O6-H15 -174°; C3-C4-C7-C8 138°     0.053
4          C2-C3-C4-N5 -173°; C3-C4-N5-H13 -175°; C3-C4-O6-H15 50°; C3-C4-C7-C8 83°    0.075

C=C[C@@H](OC(C)=O)OC(=O)C[S@@](C)=O:

conformer  shape                                                                                        relative energy (eV)
1          C1-C2-C3-O4 127°; C2-C3-O4-C5 -165°; C3-O4-C5-C6 -167°; C2-C3-O8-C9 123°; C3-O8-C9-O10 -15°  0.000
2          C1-C2-C3-O4 134°; C2-C3-O4-C5 -164°; C3-O4-C5-C6 180°; C2-C3-O8-C9 93°; C3-O8-C9-O10 -2°     0.062
3          C1-C2-C3-O4 -123°; C2-C3-O4-C5 -162°; C3-O4-C5-C6 -179°; C2-C3-O8-C9 99°; C3-O8-C9-O10 -3°   0.101
4          C1-C2-C3-O4 119°; C2-C3-O4-C5 -101°; C3-O4-C5-C6 -175°; C2-C3-O8-C9 165°; C3-O8-C9-O10 3°    0.169